# Calculated electron affinities of radicals (gas phase, 298.15 K, from a machine-learned potential, ±0.5 kcal/mol)

radical: anion; electron affinity (kcal/mol)
- [C]#CC1CCN(c2ccccc2)CC1: [C-]#CC1CCN(c2ccccc2)CC1; 72.0
- [C]#CN1CCC(C#N)CC1: [C-]#CN1CCC(C#N)CC1; 53.7
- C#CN1CC[C](C#N)CC1: C#CN1CC[C-](C#N)CC1; 36.7